Conformers of CC[C@@H]1CCC=C1c1ccc(Cl)cc1, computed (gas phase, atoms numbered as in the SMILES, hydrogens last, machine-learned potential, ±0.1 kcal/mol):

conformer: shape | ΔE (kcal/mol)
1: C1-C2-C3-C4 -63°; C6-C7-C8-C9 -35° | 0.00
2: C1-C2-C3-C4 -74°; C6-C7-C8-C9 160° | 0.01
3: C1-C2-C3-C4 59°; C6-C7-C8-C9 -24° | 0.04
4: C1-C2-C3-C4 68°; C6-C7-C8-C9 143° | 0.41
5: C1-C2-C3-C4 -170°; C6-C7-C8-C9 126° | 2.30